# Calculated conformers (gas phase, atoms numbered as in the SMILES, hydrogens last, ±0.4 kJ/mol)

## NN[C@H]1CC[C@@H](/N=C/C2CCCC2)S1

conformer: shape | relative energy (kJ/mol)
1: H15-N1-N2-C3 37°; N1-N2-C3-C4 -174°; C5-C6-N7-C8 -135°; N7-C8-C9-C10 -3° | 0.00
2: H15-N1-N2-C3 36°; N1-N2-C3-C4 -174°; C5-C6-N7-C8 -139°; N7-C8-C9-C10 -8° | 3.44
3: H15-N1-N2-C3 -32°; N1-N2-C3-C4 -71°; C5-C6-N7-C8 -123°; N7-C8-C9-C10 -106° | 11.84
4: H15-N1-N2-C3 -34°; N1-N2-C3-C4 -71°; C5-C6-N7-C8 -130°; N7-C8-C9-C10 -124° | 12.95
5: H15-N1-N2-C3 166°; N1-N2-C3-C4 -60°; C5-C6-N7-C8 -131°; N7-C8-C9-C10 -126° | 15.82

## NN[C@H]1CC[C@@H](/N=C\C2CCCC2)S1

1: H15-N1-N2-C3 86°; N1-N2-C3-C4 -68°; C5-C6-N7-C8 -174°; N7-C8-C9-C10 -116° | 0.00
2: H15-N1-N2-C3 36°; N1-N2-C3-C4 -174°; C5-C6-N7-C8 -166°; N7-C8-C9-C10 -113° | 2.68
3: H15-N1-N2-C3 -160°; N1-N2-C3-C4 180°; C5-C6-N7-C8 -165°; N7-C8-C9-C10 -112° | 4.35
4: H15-N1-N2-C3 165°; N1-N2-C3-C4 -60°; C5-C6-N7-C8 -168°; N7-C8-C9-C10 -114° | 12.36

## CN(C)[C@H]1CCSC[C@H]1C(=O)O

1: C1-N2-C4-C5 42°; C8-C9-C10-O11 -26°; C9-C10-O12-H27 0°; N2 on C4 equatorial; C10 on C9 axial; hydrogen bond O12-H···N2 1.72 Å | 0.00
2: C1-N2-C4-C5 -179°; C8-C9-C10-O11 -6°; C9-C10-O12-H27 176°; N2 on C4 axial; C10 on C9 equatorial | 9.36
3: C1-N2-C4-C5 -48°; C8-C9-C10-O11 -71°; C9-C10-O12-H27 1°; N2 on C4 axial; C10 on C9 equatorial; hydrogen bond O12-H···N2 1.67 Å | 15.20
4: C1-N2-C4-C5 24°; C8-C9-C10-O11 114°; C9-C10-O12-H27 178°; N2 on C4 equatorial; C10 on C9 axial | 17.25
5: C1-N2-C4-C5 -45°; C8-C9-C10-O11 7°; C9-C10-O12-H27 -179°; N2 on C4 axial; C10 on C9 equatorial | 17.91

## N#CC/C=N\OC(=O)CC(F)F

1: C2-C3-C4-N5 -179°; C4-N5-O6-C7 -180°; N5-O6-C7-O8 -177°; O6-C7-C9-C10 172°; C7-C9-C10-F11 -73° | 0.00
2: C2-C3-C4-N5 -178°; C4-N5-O6-C7 -177°; N5-O6-C7-O8 3°; O6-C7-C9-C10 -144°; C7-C9-C10-F11 70° | 1.78
3: C2-C3-C4-N5 -179°; C4-N5-O6-C7 -177°; N5-O6-C7-O8 3°; O6-C7-C9-C10 -151°; C7-C9-C10-F11 -173° | 1.82
4: C2-C3-C4-N5 177°; C4-N5-O6-C7 -165°; N5-O6-C7-O8 7°; O6-C7-C9-C10 -134°; C7-C9-C10-F11 -174° | 2.03
5: C2-C3-C4-N5 -66°; C4-N5-O6-C7 179°; N5-O6-C7-O8 4°; O6-C7-C9-C10 -142°; C7-C9-C10-F11 -174° | 4.41

18
N#CC/C=N\OC(=O)CC(F)F conformer 1, 0.00 kJ/mol
N 1.359 -0.450 -5.177
C 0.806 -0.355 -4.166
C 0.139 -0.237 -2.873
C 1.125 -0.230 -1.738
N 0.812 -0.148 -0.507
O -0.591 -0.068 -0.386
C -1.031 0.029 0.912
O -2.211 0.049 1.087
C 0.008 0.081 1.998
C -0.636 0.387 3.326
F -1.005 1.691 3.363
F 0.284 0.202 4.309
H -0.454 0.678 -2.849
H -0.564 -1.060 -2.745
H 2.187 -0.299 -1.932
H 0.517 -0.881 2.049
H 0.766 0.830 1.781
H -1.510 -0.219 3.548

18
N#CC/C=N\OC(=O)CC(F)F conformer 2, 1.78 kJ/mol
N 1.187 -2.315 4.600
C 0.972 -1.781 3.598
C 0.685 -1.130 2.322
C -0.189 -1.986 1.445
N -0.569 -1.686 0.268
O -0.027 -0.425 -0.084
C -0.456 -0.008 -1.318
O -1.232 -0.586 -2.011
C 0.235 1.285 -1.668
C -0.697 2.188 -2.434
F -1.675 2.633 -1.604
F -0.009 3.275 -2.865
H 0.195 -0.173 2.505
H 1.620 -0.909 1.809
H -0.552 -2.940 1.802
H 0.589 1.803 -0.780
H 1.091 1.047 -2.298
H -1.169 1.708 -3.288

18
N#CC/C=N\OC(=O)CC(F)F conformer 3, 1.82 kJ/mol
N -4.276 0.030 3.133
C -3.326 0.060 2.476
C -2.129 0.073 1.640
C -1.930 -1.237 0.927
N -0.956 -1.514 0.155
O -0.089 -0.397 0.088
C 0.951 -0.603 -0.783
O 1.099 -1.569 -1.462
C 1.884 0.577 -0.715
C 2.594 0.770 -2.030
F 3.537 1.735 -1.887
F 1.708 1.206 -2.960
H -2.205 0.880 0.911
H -1.258 0.293 2.258
H -2.647 -2.037 1.047
H 2.624 0.378 0.061
H 1.351 1.489 -0.454
H 3.068 -0.132 -2.408

18
N#CC/C=N\OC(=O)CC(F)F conformer 4, 2.03 kJ/mol
N 4.967 -0.838 1.291
C 3.847 -0.759 1.021
C 2.425 -0.650 0.706
C 1.665 0.057 1.796
N 0.426 0.347 1.761
O -0.128 -0.145 0.552
C -1.359 0.398 0.295
O -1.870 1.273 0.921
C -1.967 -0.280 -0.906
C -2.537 0.753 -1.845
F -3.189 0.128 -2.856
F -1.522 1.465 -2.398
H 2.011 -1.647 0.554
H 2.298 -0.114 -0.234
H 2.171 0.369 2.700
H -1.242 -0.890 -1.438
H -2.779 -0.916 -0.554
H -3.218 1.450 -1.363